Geometry, computed (isolated molecules, Å, at the energy minimum)

44
C14H23F2N3OS
N -1.01 0.23 1.17
C -0.44 3.89 -1.66
H -1.93 -2.72 1.74
H -0.48 0.79 1.82
H 0.33 -3.91 2.05
C 2.17 -3.19 1.23
F -1.73 -1.98 -0.54
C -2.02 -0.55 1.92
H 2.53 -0.64 1.91
H 0.67 -1.40 2.47
C 0.16 2.53 -1.98
H -1.36 -2.13 3.30
C 2.79 -2.10 0.36
N 0.26 1.69 -0.82
H 0.22 -3.53 0.35
C -2.33 2.99 -2.89
H -2.48 4.64 -1.49
C 0.05 -1.84 1.68
H -0.02 4.27 -0.73
H 2.55 -3.06 2.25
H 2.51 -4.17 0.90
H -3.26 2.44 -2.82
C -0.03 -0.73 0.60
C 2.50 -0.68 0.82
N 1.24 -0.08 0.36
C -1.95 3.70 -1.60
H -2.29 0.00 2.81
F 0.27 -1.98 -1.42
H -0.58 1.45 -0.31
C 0.64 -3.19 1.29
H 3.87 -2.23 0.38
C -1.38 -1.92 2.23
H -2.40 3.70 -3.71
H -0.91 -0.39 -1.39
O 2.45 1.19 -1.13
H -2.91 -0.67 1.31
S -0.97 1.82 -3.25
H 2.49 -2.21 -0.69
H -2.21 3.07 -0.74
H 1.16 2.60 -2.41
H 3.27 -0.02 0.44
C -0.62 -1.21 -0.75
H -0.20 4.59 -2.46
C 1.39 0.95 -0.59

Structure: O=C(N[C@@H]1CCCS1)N1CCCC[C@@H]2CCN[C@]21C(F)F